Calculated molecules in contact (isolated molecules, best geometry found, against the relaxed molecules far apart, ±0.004 eV)

pair	binding energy (eV)	closest contact
CCl with CSSC	0.139	Cl···H 2.91 Å
C#CC[SiH2]OC with c1ccsc1	0.167	H···C 2.73 Å
CP(C)C=S with c1cc[nH]c1	0.277	H···N 2.44 Å

15
CCl and CSSC, binding energy 0.139 eV
C -1.286 -1.166 2.355
Cl -1.913 -2.457 1.299
H -0.205 -1.159 2.277
H -1.695 -0.224 2.012
H -1.597 -1.381 3.370
C -0.489 -0.690 -1.693
S -0.846 0.847 -0.812
S 0.793 1.073 0.366
C 1.959 1.908 -0.735
H -1.347 -0.872 -2.339
H 0.404 -0.584 -2.303
H -0.386 -1.510 -0.989
H 2.869 2.064 -0.158
H 2.183 1.286 -1.597
H 1.555 2.865 -1.052

23
C#CC[SiH2]OC and c1ccsc1, binding energy 0.167 eV
C -3.142 -0.137 1.831
C -2.247 0.361 1.193
C -1.114 0.944 0.490
Si 0.398 0.904 1.586
O 1.652 1.437 0.676
C 2.947 1.590 1.229
H -3.944 -0.568 2.376
H -1.327 1.977 0.211
H -0.908 0.389 -0.427
H 0.655 -0.466 2.077
H 0.209 1.791 2.755
H 3.348 0.630 1.562
H 2.935 2.279 2.076
H 3.599 1.994 0.459
C 0.215 -0.868 -2.595
C -1.147 -1.280 -2.572
C -1.416 -2.129 -1.535
S -0.023 -2.430 -0.591
C 0.941 -1.417 -1.575
H 0.633 -0.194 -3.325
H -1.890 -0.959 -3.285
H -2.357 -2.579 -1.271
H 1.982 -1.267 -1.346

22
CP(C)C=S and c1cc[nH]c1, binding energy 0.277 eV
C -1.040 -0.828 -3.231
P -0.347 -1.573 -1.715
C 1.313 -0.796 -1.605
C -1.174 -0.652 -0.418
S -2.658 0.015 -0.475
H -2.095 -1.084 -3.303
H -0.940 0.257 -3.221
H -0.520 -1.241 -4.094
H 1.969 -1.254 -2.344
H 1.726 -0.982 -0.615
H 1.269 0.279 -1.773
H -0.614 -0.629 0.519
C 1.152 0.126 2.672
C 1.358 1.225 1.794
C 0.127 1.785 1.545
N -0.805 1.079 2.253
C -0.198 0.056 2.928
H 1.903 -0.528 3.079
H 2.298 1.572 1.402
H -0.159 2.618 0.930
H -1.798 1.179 2.136
H -0.766 -0.624 3.536